**Electron affinities of radicals, computed (gas phase, 298.15 K, ±0.5 kcal/mol)**

radical: anion; electron affinity (kcal/mol)
C=CCN(C)C(=O)[CH]O: C=CCN(C)C(=O)[CH-]O; 26.9
O=C1[CH]CCN1CO: O=C1[CH-]CCN1CO; 39.7
[CH2]C(=O)NCOC(=O)c1cccc(S(C)(=O)=O)c1: [CH2-]C(=O)NCOC(=O)c1cccc(S(C)(=O)=O)c1; 52.9
CCC1=C[N]c2ccccc21: CCc1c[n-]c2ccccc12; 53.6
C=CCN(C)C(=O)C[O]: C=CCN(C)C(=O)C[O-]; 56.1
[O]CN1CCCC1=O: O=C1CCCN1C[O-]; 56.2
[CH2]S(=O)(=O)c1cccc(C(=O)OCNC(C)=O)c1: [CH2-]S(=O)(=O)c1cccc(C(=O)OCNC(C)=O)c1; 59.6
CC(=O)[N]COC(=O)c1cccc(S(C)(=O)=O)c1: CC(=O)[N-]COC(=O)c1cccc(S(C)(=O)=O)c1; 77.8
[C]#Cc1ccnc(C(=O)OC)n1: [C-]#Cc1ccnc(C(=O)OC)n1; 90.1